Proton affinities, calculated (isolated molecules, 298.15 K, from a machine-learned potential, ±0.6 kcal/mol)

**CC(C)c1ccc(C(F)(F)F)nn1**

ion formed: atom | proton affinity (kcal/mol)
- CC(C)c1ccc(C(F)(F)F)n[nH+]1: N | 217.3
- CC(C)c1ccc(C(F)(F)F)[nH+]n1: N | 214.5

**CC(C)c1ccc(C(N)=O)nn1**

- CC(C)c1ccc(C(N)=O)n[nH+]1: N | 221.6
- CC(C)c1ccc(C(N)=O)[nH+]n1: N | 219.9
- CC(C)c1ccc(C(N)=[OH+])nn1: O | 210.9